Conformers of C=C(C)/C=C\OCC(=C)NC(C)=O, calculated (gas phase, atoms numbered as in the SMILES, hydrogens last, ±0.4 kJ/mol)

conformer,shape,relative energy (kJ/mol)
1,C1-C2-C4-C5 26°; C4-C5-O6-C7 140°; C5-O6-C7-C8 -67°; O6-C7-C8-C9 143°; C7-C8-N10-C11 -179°,0.0
2,C1-C2-C4-C5 -175°; C4-C5-O6-C7 -168°; C5-O6-C7-C8 176°; O6-C7-C8-C9 139°; C7-C8-N10-C11 -171°,5.5
3,C1-C2-C4-C5 177°; C4-C5-O6-C7 164°; C5-O6-C7-C8 168°; O6-C7-C8-C9 135°; C7-C8-N10-C11 -174°,5.9
4,C1-C2-C4-C5 -178°; C4-C5-O6-C7 -161°; C5-O6-C7-C8 67°; O6-C7-C8-C9 -125°; C7-C8-N10-C11 36°,11.2
5,C1-C2-C4-C5 180°; C4-C5-O6-C7 -172°; C5-O6-C7-C8 -176°; O6-C7-C8-C9 2°; C7-C8-N10-C11 -4°,12.2